Electron affinities of radicals, computed (isolated molecules, 298.15 K, machine-learned potential, ±2 kJ/mol)

radical: anion; electron affinity (kJ/mol)
CN(C)c1cc([O])oc1-c1ccccc1: CN(C)c1cc([O-])oc1-c1ccccc1; 186
C[C](C=O)CC1CC1: C[C-](C=O)CC1CC1; 153
[CH2]S(=O)(=O)C1CCC(C#N)C(Cl)C1: [CH2-]S(=O)(=O)C1CCC(C#N)C(Cl)C1; 270
CS(=O)(=O)[C]1CCC(C#N)C(Cl)C1: CS(=O)(=O)[C-]1CCC(C#N)C(Cl)C1; 241